**Conformers, calculated (isolated molecules, atoms numbered as in the SMILES, hydrogens last, ±0.1 kcal/mol)**

O=C(CCF)[C@@H](O)c1ccco1

conformer,shape,energy above the lowest (kcal/mol)
1,O1-C2-C3-C4 29°; C2-C3-C4-F5 69°; O1-C2-C6-O7 2°; C2-C6-O7-H18 -4°; C2-C6-C8-C9 -97°; hydrogen bond O7-H···O1 1.97 Å,0.00
2,O1-C2-C3-C4 0°; C2-C3-C4-F5 -180°; O1-C2-C6-O7 -1°; C2-C6-O7-H18 0°; C2-C6-C8-C9 -99°; hydrogen bond O7-H···O1 1.96 Å,0.24
3,O1-C2-C3-C4 130°; C2-C3-C4-F5 -55°; O1-C2-C6-O7 -1°; C2-C6-O7-H18 -2°; C2-C6-C8-C9 -100°; hydrogen bond O7-H···O1 1.95 Å,0.54
4,O1-C2-C3-C4 -46°; C2-C3-C4-F5 -68°; O1-C2-C6-O7 -4°; C2-C6-O7-H18 3°; C2-C6-C8-C9 -95°; hydrogen bond O7-H···O1 1.97 Å,0.60
5,O1-C2-C3-C4 138°; C2-C3-C4-F5 -56°; O1-C2-C6-O7 1°; C2-C6-O7-H18 0°; C2-C6-C8-C9 130°; hydrogen bond O7-H···O1 1.97 Å,0.69

O=C(CCF)[C@@H](O)c1cccs1

conformer,shape,energy above the lowest (kcal/mol)
1,O1-C2-C3-C4 31°; C2-C3-C4-F5 69°; O1-C2-C6-O7 4°; C2-C6-O7-H18 -8°; C2-C6-C8-C9 102°; hydrogen bond O7-H···O1 1.99 Å,0.00
2,O1-C2-C3-C4 8°; C2-C3-C4-F5 180°; O1-C2-C6-O7 2°; C2-C6-O7-H18 -5°; C2-C6-C8-C9 -80°; hydrogen bond O7-H···O1 1.96 Å,0.99
3,O1-C2-C3-C4 -75°; C2-C3-C4-F5 175°; O1-C2-C6-O7 -4°; C2-C6-O7-H18 1°; C2-C6-C8-C9 -77°; hydrogen bond O7-H···O1 1.97 Å,1.01
4,O1-C2-C3-C4 -4°; C2-C3-C4-F5 180°; O1-C2-C6-O7 -5°; C2-C6-O7-H18 2°; C2-C6-C8-C9 -71°; hydrogen bond O7-H···O1 1.97 Å,1.09
5,O1-C2-C3-C4 131°; C2-C3-C4-F5 -54°; O1-C2-C6-O7 -3°; C2-C6-O7-H18 0°; C2-C6-C8-C9 -67°; hydrogen bond O7-H···O1 1.96 Å,1.69

O=C(CCO)[C@@H](O)[C@@H]1CO1

conformer,shape,energy above the lowest (kcal/mol)
1,O1-C2-C3-C4 7°; C2-C3-C4-O5 -65°; C3-C4-O5-H15 68°; O1-C2-C6-O7 0°; C2-C6-O7-H17 -2°; hydrogen bond O5-H···O1 2.20 Å; hydrogen bond O7-H···O1 1.98 Å,0.00
2,O1-C2-C3-C4 111°; C2-C3-C4-O5 61°; C3-C4-O5-H15 40°; O1-C2-C6-O7 6°; C2-C6-O7-H17 -6°; hydrogen bond O5-H···O10 2.00 Å; hydrogen bond O7-H···O1 1.97 Å,0.15
3,O1-C2-C3-C4 5°; C2-C3-C4-O5 -64°; C3-C4-O5-H15 67°; O1-C2-C6-O7 176°; C2-C6-O7-H17 163°; hydrogen bond O5-H···O1 2.17 Å; hydrogen bond O7-H···O10 2.19 Å,1.10
4,O1-C2-C3-C4 130°; C2-C3-C4-O5 -53°; C3-C4-O5-H15 180°; O1-C2-C6-O7 -3°; C2-C6-O7-H17 0°; hydrogen bond O7-H···O1 1.96 Å,1.97